Relaxed molecules: calculated positions (Å); atoms in no particular order

{"atoms": ["N", "H", "C", "H", "C", "H", "H", "C", "H", "H", "H", "H", "S", "H", "H", "H", "H", "C", "C", "C", "C", "H", "C", "O", "H", "C", "H", "C"],
 "positions": [[0.595, -0.902, -1.241], [-3.915, -0.226, 1.247], [-0.016, -1.001, -0.015], [-0.503, 0.657, -2.169], [-1.312, -0.748, 0.263], [0.427, -0.396, -3.241], [-4.454, -0.82, 3.755], [-1.918, -0.967, 1.563], [1.985, 0.977, 0.154], [1.779, 3.239, -0.488], [-1.974, -0.365, -0.501], [2.409, -0.865, -2.237], [-1.065, -1.659, 2.899], [-2.363, -1.862, 4.957], [0.643, -1.352, 0.773], [2.486, -1.379, -0.553], [3.363, 3.127, -1.289], [-0.18, -0.375, -2.341], [2.287, 2.977, -1.421], [-2.428, -1.528, 3.936], [-3.496, -0.985, 3.286], [1.931, 3.624, -2.217], [2.024, -0.664, -1.237], [2.002, 1.649, -1.796], [3.526, 0.779, -0.707], [2.435, 0.732, -0.816], [-1.061, -1.0, -2.493], [-3.205, -0.665, 1.931]]}

Bonds of each atom but hydrogen, with their lengths:
N1: C3 1.373, C18 1.445, C23 1.449
C3: N1 1.373, C5 1.349, H15 1.086
C5: C3 1.349, C8 1.451, H11 1.081
C8: C5 1.451, S13 1.730, C28 1.372
S13: C8 1.730, C20 1.718
C18: N1 1.445, H4 1.095, H6 1.086, H27 1.091
C19: H10 1.094, H17 1.094, H22 1.086, O24 1.409
C20: S13 1.718, H14 1.076, C21 1.363
C21: H7 1.079, C20 1.363, C28 1.422
C23: N1 1.449, H12 1.090, H16 1.092, C26 1.515
O24: C19 1.409, C26 1.410
C26: H9 1.097, C23 1.515, O24 1.410, H25 1.097
C28: H2 1.079, C8 1.372, C21 1.422

Double bond: C3=C5
Aromatic bonds: C8:S13, C8:C28, S13:C20, C20:C21, C21:C28

C3=C5 E: N1 and C8 on opposite sides

SMILES: COCCN(C)/C=C/c1cccs1

Atoms in the order of the SMILES: C19, O24, C26, C23, N1, C18, C3, C5, C8, C28, C21, C20, S13

{"atoms": ["H", "C", "H", "C", "C", "H", "C", "H", "H", "C", "H", "H", "H", "H", "H", "H", "C", "O", "C", "H", "H", "N", "C", "C"],
 "positions": [[0.017, 2.55, 0.259], [1.463, 0.939, 0.237], [-2.477, 0.02, 0.124], [-0.482, -2.427, -0.437], [-0.898, 1.036, -0.89], [-0.166, -4.286, 0.505], [0.001, 1.461, 0.223], [1.515, -0.064, -0.185], [1.305, -3.455, -0.002], [1.373, 0.896, 1.778], [1.84, 0.058, 2.289], [-0.179, 3.011, -2.987], [-0.746, 1.468, 2.359], [-2.458, -0.188, -1.627], [2.214, 1.573, -0.224], [1.727, 1.826, 2.221], [-1.101, -1.401, -0.572], [-0.026, 2.678, -2.1], [-1.828, -0.14, -0.74], [-0.542, -0.139, 1.626], [0.277, -4.239, -1.201], [-0.937, 1.606, -2.034], [0.272, -3.666, -0.275], [-0.167, 0.883, 1.648]]}

Bonds of each atom but hydrogen, with their lengths:
C2: C7 1.552, H8 1.089, C10 1.544, H15 1.086
C4: C17 1.206, C23 1.459
C5: C7 1.493, C19 1.507, N22 1.279
C7: H1 1.090, C2 1.552, C5 1.493, C24 1.547
C10: C2 1.544, H11 1.087, H16 1.089, C24 1.546
C17: C4 1.206, C19 1.465
O18: H12 0.960, N22 1.408
C19: H3 1.092, C5 1.507, H14 1.089, C17 1.465
N22: C5 1.279, O18 1.408
C23: C4 1.459, H6 1.088, H9 1.089, H21 1.089
C24: C7 1.547, C10 1.546, H13 1.088, H20 1.089

Double bond: C5=N22
Triple bond: C4#C17

C5=N22 Z: C7 and O18 on the same side

SMILES: CC#CC/C(=N/O)C1CCC1

Atoms in the order of the SMILES: C23, C4, C17, C19, C5, N22, O18, C7, C24, C10, C2